**Deprotonation enthalpies (computed, gas phase, 298.15 K, from a machine-learned potential, ±0.5 kcal/mol)**

C#CCNC(N)=S

{"ion_formed": "C#CC[N-]C(N)=S", "atom": "N", "deprotonation_enthalpy_kcal_per_mol": 340.8}
{"ion_formed": "C#CCNC([NH-])=S", "atom": "N", "deprotonation_enthalpy_kcal_per_mol": 343.1}
{"ion_formed": "[C-]#CCNC(N)=S", "atom": "C", "deprotonation_enthalpy_kcal_per_mol": 359.3}

C=CC=C(Cl)C(=O)C1CO1

{"ion_formed": "C=CC=C(Cl)C(=O)[C-]1CO1", "atom": "C", "deprotonation_enthalpy_kcal_per_mol": 361.3}

CC(=O)NC1CN(OC(C)=O)CCO1

{"ion_formed": "CC(=O)[N-]C1CN(OC(C)=O)CCO1", "atom": "N", "deprotonation_enthalpy_kcal_per_mol": 346.2}
{"ion_formed": "[CH2-]C(=O)ON1CCOC(NC(C)=O)C1", "atom": "C", "deprotonation_enthalpy_kcal_per_mol": 361.0}
{"ion_formed": "[CH2-]C(=O)NC1CN(OC(C)=O)CCO1", "atom": "C", "deprotonation_enthalpy_kcal_per_mol": 370.4}